Calculated positions (Å) and forces (kJ/mol/Å, ±0.9), distorted molecules. Atoms in the order of the SMILES, hydrogens last

**CC(=O)N/C=C\c1ccco1**

Energy above the relaxed shape: 762.7 kJ/mol

20
positions, forces
C 2.729 1.349 -1.858 627.9 97.2 498.0
C 2.441 1.251 -0.214 -875.1 -487.0 -1375.9
O 3.102 1.807 0.419 1033.9 760.0 1115.6
N 1.266 0.701 0.012 -850.7 -337.8 142.5
C 0.533 0.594 1.393 2389.0 1179.4 -641.8
C -0.415 0.060 1.635 -1882.4 -1069.2 466.0
C -1.400 -0.702 0.874 46.4 112.5 169.6
C -2.548 -1.356 1.175 67.7 29.6 144.5
C -2.930 -1.893 -0.096 -546.9 -181.9 827.5
C -2.252 -1.541 -1.013 930.1 501.8 -1033.8
O -1.116 -0.687 -0.381 -146.5 -202.4 -464.8
H 3.675 0.613 -1.825 -147.3 174.7 -53.2
H 3.093 2.415 -2.123 -90.5 -193.2 35.1
H 2.097 0.860 -2.406 -381.7 -196.3 -329.8
H 0.373 0.367 -0.656 409.9 117.6 111.3
H 1.356 1.062 2.067 -207.2 -77.4 -45.8
H -0.655 -0.015 2.631 -60.1 13.1 236.8
H -2.995 -1.367 2.190 20.3 -38.6 -115.4
H -3.834 -2.264 -0.292 -322.8 -203.0 -31.5
H -2.205 -1.574 -2.221 -14.2 0.9 345.2

**CC(=O)N/C=C\C=[N+]=[N-]**

Energy above the relaxed shape: 771.3 kJ/mol

16
positions, forces
C -1.164 0.540 2.542 -786.8 139.9 378.1
C 0.038 0.458 1.978 615.1 -299.3 -473.6
O 1.194 0.351 2.434 -259.6 104.8 0.4
N -0.096 0.197 0.560 470.1 13.9 137.8
C 1.236 -0.101 0.017 -2077.2 -23.6 -1507.7
C 1.018 -0.257 -1.539 1032.1 -117.9 721.7
C 0.032 -0.261 -2.369 -795.6 53.2 211.7
N 0.248 -0.908 -3.426 -21.6 -145.8 -1335.0
N 0.325 -0.943 -4.738 -27.7 -19.5 821.8
H -1.541 1.549 2.658 54.4 81.1 13.0
H -2.080 0.187 2.020 112.2 -47.0 -45.3
H -1.318 0.161 3.531 66.7 -38.8 64.9
H -0.869 -0.089 -0.035 1.6 28.6 92.4
H 1.979 -0.084 0.395 1571.9 42.5 843.2
H 2.111 -0.763 -2.151 -305.1 181.7 203.2
H -1.222 -0.296 -1.989 349.6 46.4 -126.7